## Computed conformers (isolated molecules, atoms numbered as in the SMILES, hydrogens last, ±0.1 kcal/mol)

### CCO/C(=C(\c1cccc2nscc12)[Si](C)(C)C)[C@@H]1CCCCS1

conformer,shape,energy above the lowest (kcal/mol)
1,C1-C2-O3-C4 -175°; C2-O3-C4-C5 -66°; C4-C5-C6-C7 -70°; C4-C5-Si15-C16 61°; O3-C4-C19-C20 54°; C4 on C19 equatorial,0.00
2,C1-C2-O3-C4 163°; C2-O3-C4-C5 -90°; C4-C5-C6-C7 107°; C4-C5-Si15-C16 20°; O3-C4-C19-C20 25°; C4 on C19 equatorial,0.65
3,C1-C2-O3-C4 142°; C2-O3-C4-C5 -69°; C4-C5-C6-C7 114°; C4-C5-Si15-C16 -61°; O3-C4-C19-C20 58°,3.29
4,C1-C2-O3-C4 -56°; C2-O3-C4-C5 -40°; C4-C5-C6-C7 115°; C4-C5-Si15-C16 -179°; O3-C4-C19-C20 48°,4.30
5,C1-C2-O3-C4 -56°; C2-O3-C4-C5 -41°; C4-C5-C6-C7 115°; C4-C5-Si15-C16 66°; O3-C4-C19-C20 48°,5.54

### C=C[C@H](C[C@H](C=C)[S@@](C)=O)c1ccc(N)cc1

conformer,shape,energy above the lowest (kcal/mol)
1,C1-C2-C3-C4 4°; C2-C3-C4-C5 179°; C3-C4-C5-C6 -67°; C4-C5-C6-C7 126°; C4-C5-S8-C9 -163°,0.00
2,C1-C2-C3-C4 -5°; C2-C3-C4-C5 -75°; C3-C4-C5-C6 -91°; C4-C5-C6-C7 133°; C4-C5-S8-C9 -163°,1.34
3,C1-C2-C3-C4 3°; C2-C3-C4-C5 176°; C3-C4-C5-C6 -77°; C4-C5-C6-C7 -4°; C4-C5-S8-C9 68°,1.34
4,C1-C2-C3-C4 4°; C2-C3-C4-C5 175°; C3-C4-C5-C6 -67°; C4-C5-C6-C7 152°; C4-C5-S8-C9 75°,1.48
5,C1-C2-C3-C4 -114°; C2-C3-C4-C5 175°; C3-C4-C5-C6 -78°; C4-C5-C6-C7 -3°; C4-C5-S8-C9 66°,1.78

### CC(C)[C@@H]1C[C@@H](C)CC[C@@H]1c1ccccc1

conformer,shape,energy above the lowest (kcal/mol)
1,C1-C2-C4-C5 -31°; C9-C10-C11-C12 158°; C2 on C4 axial; C7 on C6 equatorial; C11 on C10 equatorial,0.00
2,C1-C2-C4-C5 -149°; C9-C10-C11-C12 -21°; C2 on C4 axial; C7 on C6 equatorial; C11 on C10 equatorial,2.71
3,C1-C2-C4-C5 -172°; C9-C10-C11-C12 -69°,3.93
4,C1-C2-C4-C5 -49°; C9-C10-C11-C12 -58°,4.54

### CC(C)[C@@H]1C[C@H](C)CC[C@H]1c1ccccc1

conformer,shape,energy above the lowest (kcal/mol)
1,C1-C2-C4-C5 62°; C9-C10-C11-C12 66°; C2 on C4 equatorial; C7 on C6 equatorial; C11 on C10 equatorial,0.00
2,C1-C2-C4-C5 -156°; C9-C10-C11-C12 65°; C2 on C4 equatorial; C7 on C6 equatorial; C11 on C10 equatorial,1.46
3,C1-C2-C4-C5 -26°; C9-C10-C11-C12 55°; C2 on C4 equatorial; C7 on C6 equatorial; C11 on C10 equatorial,3.04
4,C1-C2-C4-C5 -58°; C9-C10-C11-C12 83°,7.69